Geometry and vibrations, calculated (isolated molecules, Å, at the energy minimum):

CCc1cnc(NCCO)nn1, C7H12N4O

24
CCc1cnc(NCCO)nn1
N 0.4034 0.4312 0.2653
H 0.9012 -4.8726 -0.0963
N -1.7855 -0.0062 -0.5906
O 1.7802 2.7548 1.1260
C -0.4103 -1.7126 0.3385
C -0.7384 0.8072 -0.3207
C 0.7230 3.5430 0.6374
C -0.1674 -3.1520 0.6763
H 1.1209 4.5514 0.5246
N -0.8913 2.1069 -0.6572
H 0.3013 -3.2016 1.6584
N 0.5629 -0.8509 0.5882
H 1.6895 -3.3222 -0.4088
H -1.7393 2.2974 -1.1591
C 0.7282 -3.8302 -0.3578
H -0.1118 3.5889 1.3458
H -0.2231 3.9406 -1.2461
H 0.2744 -3.7981 -1.3482
H 1.5206 1.8298 0.9944
C -1.6035 -1.2601 -0.2515
C 0.1877 3.0821 -0.7174
H -1.1252 -3.6700 0.7427
H 1.0230 2.6906 -1.3031
H -2.4204 -1.9474 -0.4407

Frequencies (harmonic, cm-1): 24, 47, 62, 93, 137, 180, 202, 227, 311, 361, 390, 421, 428, 474, 507, 581, 597, 659, 670, 748, 791, 824, 825, 896, 973, 977, 992, 1058, 1080, 1093, 1095, 1110, 1130, 1153, 1255, 1263, 1278, 1305, 1342, 1369, 1379, 1390, 1405, 1413, 1456, 1481, 1490, 1497, 1506, 1510, 1516, 1556, 1600, 1630, 3000, 3038, 3041, 3053, 3083, 3099, 3110, 3121, 3131, 3160, 3632, 3656
Zero-point energy: 526 kJ/mol
Entropy at 298.15 K (vibrations below 60 cm^-1 counted as 60): 454.5 J/(mol K)
Rotational constants (GHz): 2.063, 0.505, 0.431

C#CC[C@H](C=O)COC, C7H10O2

19
C#CC[C@H](C=O)COC
H 1.0539 3.0562 0.0297
H 0.5449 -1.4307 -1.0743
C 1.6145 2.1385 -0.1716
H 2.3226 2.3196 -0.9744
C -0.2608 -1.6363 -0.3703
O 0.7552 1.1028 -0.5921
H -2.1605 1.1232 -1.3671
H 0.2903 0.4904 1.3271
C 0.2906 -2.1699 0.8721
H 1.1276 -2.9635 2.8240
O -1.8866 -0.5891 -2.3807
H -0.8290 1.6632 0.6040
H -1.8395 -0.5339 0.6032
C -0.2002 0.7876 0.3944
C -1.7499 0.0969 -1.3995
H -0.9102 -2.3746 -0.8380
C 0.7309 -2.5828 1.9158
C -1.0510 -0.3495 -0.1355
H 2.1573 1.8519 0.7333

Frequencies (harmonic, cm-1): 46, 75, 94, 132, 139, 191, 230, 236, 331, 347, 354, 504, 586, 644, 651, 659, 820, 886, 930, 957, 981, 1066, 1100, 1146, 1174, 1187, 1217, 1244, 1267, 1301, 1339, 1388, 1416, 1423, 1478, 1483, 1501, 1511, 1528, 1785, 2175, 2920, 2978, 3000, 3024, 3035, 3059, 3073, 3118, 3147, 3461
Zero-point energy: 409 kJ/mol
Entropy at 298.15 K (vibrations below 60 cm^-1 counted as 60): 421.5 J/(mol K)
Rotational constants (GHz): 1.604, 1.375, 0.827

O=C(O)C/N=C/c1cccs1, C7H7NO2S

18
O=C(O)C/N=C/c1cccs1
C -1.7774 1.7974 2.4524
N -0.1766 0.7759 0.9095
H 1.6071 -2.6524 -3.3201
C 0.5874 -0.6541 -0.8410
H 0.2772 1.5005 2.8033
O -2.1489 2.4468 1.3432
C -0.5222 0.9486 2.3042
C 0.9931 -1.8659 -1.3456
H 0.3055 -1.2139 1.2266
S 0.5543 0.5566 -2.0605
H 1.0805 -2.7538 -0.7372
C 1.2753 -1.8115 -2.7324
H -1.5263 2.1854 0.6435
O -2.3699 1.8955 3.4889
C 1.0782 -0.5584 -3.2455
C 0.2207 -0.3742 0.5304
H 1.2177 -0.2337 -4.2626
H -0.6757 0.0112 2.8431

Frequencies (harmonic, cm-1): 37, 56, 65, 118, 153, 259, 311, 337, 406, 504, 530, 568, 583, 647, 686, 720, 727, 742, 773, 848, 876, 891, 924, 961, 1020, 1066, 1092, 1102, 1226, 1247, 1250, 1278, 1329, 1366, 1409, 1413, 1462, 1473, 1569, 1696, 1851, 3035, 3044, 3088, 3211, 3230, 3254, 3628
Zero-point energy: 347 kJ/mol
Entropy at 298.15 K (vibrations below 60 cm^-1 counted as 60): 425.0 J/(mol K)
Rotational constants (GHz): 3.111, 0.408, 0.371

O=C(O)C/N=C\c1cccs1, C7H7NO2S

18
O=C(O)C/N=C\c1cccs1
C -2.6925 0.2679 2.0542
H 3.2462 0.1033 -2.9412
C 1.3702 1.1076 -2.5651
H 2.7774 -1.3293 -0.7833
N -0.5718 -0.7347 1.3803
H -1.7332 -1.1080 2.8448
S 0.1296 1.0271 -1.3995
C 0.4736 -0.9046 0.6680
O -2.5705 -0.6399 3.0245
C 2.1200 -0.5605 -1.1613
C -1.5561 0.2699 1.0392
H -2.0019 0.0931 0.0571
C 0.9326 -0.2367 -0.5394
O -3.6185 1.0258 1.9765
H -1.1320 1.2771 1.0312
H 1.2989 1.8163 -3.3728
C 2.3717 0.2072 -2.3190
H 1.1562 -1.6816 1.0056

Frequencies (harmonic, cm-1): 37, 63, 98, 119, 195, 205, 259, 431, 474, 522, 531, 575, 601, 638, 671, 729, 737, 778, 792, 846, 879, 911, 926, 936, 1016, 1024, 1075, 1101, 1237, 1242, 1245, 1268, 1341, 1369, 1432, 1436, 1444, 1463, 1551, 1689, 1848, 3028, 3079, 3116, 3212, 3232, 3254, 3563
Zero-point energy: 348 kJ/mol
Entropy at 298.15 K (vibrations below 60 cm^-1 counted as 60): 419.1 J/(mol K)
Rotational constants (GHz): 2.772, 0.468, 0.401

O=CC(=O)/C=C/[C@H](O)c1ccc(C(F)(F)F)cc1, C12H9F3O3

27
O=CC(=O)/C=C/[C@H](O)c1ccc(C(F)(F)F)cc1
F -0.9513 0.5848 -5.1546
F -1.5580 2.4821 -4.3434
C 0.4084 0.2601 -2.3145
H -0.8629 -2.8051 0.2997
C 2.8984 -0.4434 4.3407
C -0.8859 -1.0051 1.0221
H 1.2273 -0.8224 -0.6528
H 1.3292 0.2609 -2.8792
C -0.8381 -0.3389 -0.3385
C -0.7263 0.8792 -2.8339
O 3.2748 -1.5741 4.1635
C -0.0796 -0.2233 2.0082
C 0.9755 -0.7036 2.6714
H 3.3868 0.2527 5.0411
H 1.3157 -1.7204 2.5456
O 1.4261 1.3196 3.8629
C -1.9140 0.8917 -2.1157
H -2.7894 1.3737 -2.5250
C -0.6745 1.4892 -4.2034
H -1.9281 -1.0016 1.3641
O -0.3840 -2.3272 0.9802
H -2.8899 0.2827 -0.3052
F 0.5349 1.9859 -4.4820
H -0.3839 0.8049 2.1697
C -1.9654 0.2790 -0.8679
C 0.3515 -0.3432 -1.0679
C 1.7027 0.1620 3.6151

Frequencies (harmonic, cm-1): 8, 19, 23, 36, 85, 107, 110, 131, 151, 183, 226, 240, 261, 282, 304, 322, 401, 410, 427, 448, 518, 532, 562, 585, 614, 629, 641, 659, 694, 763, 767, 821, 857, 861, 898, 910, 972, 980, 996, 1009, 1024, 1037, 1090, 1122, 1139, 1180, 1182, 1202, 1209, 1222, 1233, 1291, 1316, 1339, 1347, 1358, 1364, 1372, 1412, 1450, 1556, 1632, 1667, 1685, 1736, 1771, 2980, 2993, 3168, 3180, 3193, 3212, 3213, 3226, 3839
Zero-point energy: 499 kJ/mol
Entropy at 298.15 K (vibrations below 60 cm^-1 counted as 60): 554.0 J/(mol K)
Rotational constants (GHz): 0.934, 0.147, 0.142

O=CC(=O)/C=C\[C@H](O)c1ccc(C(F)(F)F)cc1, C12H9F3O3

27
O=CC(=O)/C=C\[C@H](O)c1ccc(C(F)(F)F)cc1
H -1.9706 1.1722 -3.1991
O -1.3702 -2.0589 -3.0829
F 1.8479 2.5806 4.2141
H -1.0519 -1.3563 1.9549
C 0.4202 -0.1654 2.9772
F 1.8735 0.6430 5.1510
H 0.1063 -0.4697 3.9644
C 0.1716 -0.2723 0.5815
H 2.7242 1.7948 1.4478
C -1.1293 0.3694 -1.4411
H -1.6386 -1.7271 -5.5672
O -2.0074 0.2692 -5.5407
H -1.1996 1.3233 -0.9315
C 1.8932 1.1129 1.5583
C -1.5387 -0.9270 -3.5101
C -1.7427 -0.7805 -5.0143
H -1.7333 -2.1837 -1.1050
C 2.1754 1.2932 4.0245
F 3.5074 1.2559 3.8866
H 0.2259 -1.2644 -1.2942
C 1.4787 0.7183 2.8287
C -1.5784 0.2951 -2.7045
C -0.5229 -0.7790 -0.6575
C -0.2321 -0.6627 1.8518
C 1.2390 0.6173 0.4427
O -1.5118 -1.7177 -0.2902
H 1.5643 0.9192 -0.5452

Frequencies (harmonic, cm-1): 4, 22, 30, 47, 71, 105, 125, 156, 160, 186, 220, 252, 291, 328, 364, 399, 409, 439, 448, 476, 522, 544, 566, 586, 606, 630, 642, 657, 717, 743, 773, 787, 825, 855, 872, 902, 977, 999, 1005, 1015, 1034, 1038, 1090, 1104, 1134, 1176, 1202, 1206, 1210, 1229, 1237, 1248, 1322, 1341, 1347, 1361, 1364, 1425, 1443, 1452, 1562, 1632, 1654, 1672, 1716, 1774, 2986, 3002, 3164, 3170, 3204, 3206, 3212, 3229, 3759
Zero-point energy: 500 kJ/mol
Entropy at 298.15 K (vibrations below 60 cm^-1 counted as 60): 545.9 J/(mol K)
Rotational constants (GHz): 1.388, 0.137, 0.130